Reaction enthalpies from bond strengths (computed, gas phase, 298.15 K, bond dissociation enthalpies in kJ/mol, machine-learned potential, ±2 kJ/mol)

COC(=O)OCC1CO1 + BrBr → Br + O=C(OCBr)OCC1CO1: ΔH -40.3 kJ/mol
  broken: H-C in COC(=O)OCC1CO1 418.3, Br-Br in BrBr 192.5
  formed: H-Br in Br 364.7, C-Br in O=C(OCBr)OCC1CO1 286.4

CC(O)CC(=O)O + ClCl → O=C(O)CCl + CC(O)Cl: ΔH -71.9 kJ/mol
  broken: C-C in CC(O)CC(=O)O 356.8, Cl-Cl in ClCl 242.0
  formed: C-Cl in O=C(O)CCl 317.5, C-Cl in CC(O)Cl 353.2

O=CCC(O)CCl + C → CC(O)CCl + CC=O: ΔH 10.6 kJ/mol
  broken: C-C in O=CCC(O)CCl 334.1, C-H in C 438.0
  formed: C-C in CC(O)CCl 362.9, C-H in CC=O 398.6